Geometry (computed, isolated molecules, Å, at the energy minimum)

C=CC[C@@H](Cl)CC[SiH3], C6H13ClSi

21
C=CC[C@@H](Cl)CC[SiH3]
C 0.46 -0.38 0.09
H 2.62 -1.24 2.41
Si 1.35 -1.99 2.24
H -1.00 -0.86 -1.42
H 1.59 -3.40 2.58
C 0.72 -1.82 0.49
Cl 1.06 -0.82 -2.53
C -0.12 -0.22 -1.31
C -1.51 2.79 0.01
H 1.44 -2.28 -0.19
H -0.58 3.34 0.11
H 0.41 1.85 -1.53
H -0.20 -2.41 0.40
H -0.25 0.08 0.78
H -2.35 3.13 0.59
H 0.36 -1.43 3.19
H 1.38 0.21 0.14
C -0.48 1.22 -1.65
C -1.60 1.74 -0.81
H -0.76 1.26 -2.71
H -2.54 1.21 -0.88

Rotational constants (GHz): 1.442, 0.773, 0.528

C=CCC[C@@H](Cl)C(=O)O, C6H9ClO2

18
C=CCC[C@@H](Cl)C(=O)O
H -2.13 1.21 -0.68
H 3.39 1.24 2.03
H -1.13 -0.48 -2.28
H 1.22 -0.41 -1.64
C -1.97 0.17 -0.43
C 2.28 0.62 0.67
C -2.69 -0.39 0.54
H 0.47 1.12 -1.24
H -0.90 -1.60 -0.95
H 0.22 0.33 1.15
H -3.44 0.18 1.08
O 3.04 0.94 -0.20
Cl 1.17 -1.78 0.91
O 2.51 0.84 1.97
H -2.55 -1.42 0.82
C -0.91 -0.55 -1.21
C 0.95 -0.06 0.45
C 0.48 0.05 -0.99

Rotational constants (GHz): 2.041, 0.823, 0.747